Conformers, calculated (gas phase, atoms numbered as in the SMILES, hydrogens last, from a machine-learned potential, ±0.1 kcal/mol)

**CC(C)[C@H]1CO[C@H](C(C)(C)C)C1**

| conformer | shape | ΔE (kcal/mol) |
| --- | --- | --- |
| 1 | C1-C2-C4-C5 -177°; O6-C7-C8-C9 174° | 0.00 |
| 2 | C1-C2-C4-C5 168°; O6-C7-C8-C9 -56° | 1.62 |
| 3 | C1-C2-C4-C5 -58°; O6-C7-C8-C9 177° | 1.74 |
| 4 | C1-C2-C4-C5 -54°; O6-C7-C8-C9 59° | 1.91 |

**CC(C)[C@H]1CO[C@@H](C(C)(C)C)C1**

| conformer | shape | ΔE (kcal/mol) |
| --- | --- | --- |
| 1 | C1-C2-C4-C5 60°; O6-C7-C8-C9 58° | 0.00 |
| 2 | C1-C2-C4-C5 170°; O6-C7-C8-C9 -179° | 1.60 |
| 3 | C1-C2-C4-C5 62°; O6-C7-C8-C9 180° | 1.80 |

**Cc1ccc(N2C[C@H]2C=O)cc1**

| conformer | shape | ΔE (kcal/mol) |
| --- | --- | --- |
| 1 | C4-C5-N6-C7 130°; C7-C8-C9-O10 -138° | 0.00 |
| 2 | C4-C5-N6-C7 -139°; C7-C8-C9-O10 -146° | 1.48 |
| 3 | C4-C5-N6-C7 45°; C7-C8-C9-O10 -146° | 1.49 |
| 4 | C4-C5-N6-C7 -149°; C7-C8-C9-O10 -141° | 2.81 |
| 5 | C4-C5-N6-C7 -161°; C7-C8-C9-O10 -140° | 2.87 |

**COC/C=C/C=C/C=C/C(=O)OC**

| conformer | shape | ΔE (kcal/mol) |
| --- | --- | --- |
| 1 | C1-O2-C3-C4 -70°; O2-C3-C4-C5 123°; C4-C5-C6-C7 180°; C6-C7-C8-C9 180°; C8-C9-C10-O11 0° | 0.00 |
| 2 | C1-O2-C3-C4 -178°; O2-C3-C4-C5 -126°; C4-C5-C6-C7 180°; C6-C7-C8-C9 -179°; C8-C9-C10-O11 0° | 0.27 |
| 3 | C1-O2-C3-C4 81°; O2-C3-C4-C5 11°; C4-C5-C6-C7 -179°; C6-C7-C8-C9 -179°; C8-C9-C10-O11 1° | 0.41 |
| 4 | C1-O2-C3-C4 -70°; O2-C3-C4-C5 123°; C4-C5-C6-C7 -180°; C6-C7-C8-C9 180°; C8-C9-C10-O11 -179° | 0.63 |
| 5 | C1-O2-C3-C4 -178°; O2-C3-C4-C5 -126°; C4-C5-C6-C7 -180°; C6-C7-C8-C9 -180°; C8-C9-C10-O11 180° | 0.89 |

**COC/C=C/C=C/C=C\C(=O)OC**

| conformer | shape | ΔE (kcal/mol) |
| --- | --- | --- |
| 1 | C1-O2-C3-C4 70°; O2-C3-C4-C5 -123°; C4-C5-C6-C7 -180°; C6-C7-C8-C9 -180°; C8-C9-C10-O11 1° | 0.00 |
| 2 | C1-O2-C3-C4 -81°; O2-C3-C4-C5 -9°; C4-C5-C6-C7 -179°; C6-C7-C8-C9 -180°; C8-C9-C10-O11 2° | 0.61 |
| 3 | C1-O2-C3-C4 75°; O2-C3-C4-C5 121°; C4-C5-C6-C7 -178°; C6-C7-C8-C9 -179°; C8-C9-C10-O11 1° | 1.58 |
| 4 | C1-O2-C3-C4 -81°; O2-C3-C4-C5 -11°; C4-C5-C6-C7 -180°; C6-C7-C8-C9 180°; C8-C9-C10-O11 -178° | 2.21 |
| 5 | C1-O2-C3-C4 175°; O2-C3-C4-C5 126°; C4-C5-C6-C7 -26°; C6-C7-C8-C9 -179°; C8-C9-C10-O11 0° | 3.34 |

**COC/C=C/C=C\C=C/C(=O)OC**

| conformer | shape | ΔE (kcal/mol) |
| --- | --- | --- |
| 1 | C1-O2-C3-C4 -177°; O2-C3-C4-C5 -126°; C4-C5-C6-C7 180°; C6-C7-C8-C9 179°; C8-C9-C10-O11 0° | 0.00 |
| 2 | C1-O2-C3-C4 81°; O2-C3-C4-C5 10°; C4-C5-C6-C7 -179°; C6-C7-C8-C9 179°; C8-C9-C10-O11 1° | 0.02 |
| 3 | C1-O2-C3-C4 -77°; O2-C3-C4-C5 -120°; C4-C5-C6-C7 178°; C6-C7-C8-C9 179°; C8-C9-C10-O11 0° | 1.19 |
| 4 | C1-O2-C3-C4 -70°; O2-C3-C4-C5 122°; C4-C5-C6-C7 179°; C6-C7-C8-C9 -179°; C8-C9-C10-O11 178° | 1.36 |
| 5 | C1-O2-C3-C4 70°; O2-C3-C4-C5 -125°; C4-C5-C6-C7 179°; C6-C7-C8-C9 180°; C8-C9-C10-O11 176° | 1.37 |